Tautomeric equilibria (calculated, isolated molecules, 298.15 K, ±2 kJ/mol)

tautomer A: tautomer B | ΔH (A to B) (kJ/mol) | ΔG (A to B) (kJ/mol)
C#CC(=CC=C)C(O)=C1CCC1: C#CC(=CC=C)C(=O)C1CCC1 | -45 | -44
CCS(=O)(=O)NC=C(C)O: CCS(=O)(=O)NCC(C)=O | -27 | -30
C=C(O)CNS(=O)(=O)CC: CCS(=O)(=O)NCC(C)=O | -42 | -46
O=C(CO)C(=O)C1C=CNC=C1: O=CC(O)C(O)c1ccncc1 | -80 | -74
O=CC(O)C(=O)C1C=CNC=C1: O=CC(O)C(O)c1ccncc1 | -77 | -75
O=C(c1ccncc1)C(O)CO: O=CC(O)C(O)c1ccncc1 | 11 | 12
O=C(CO)C(O)=C1C=CNC=C1: O=CC(O)C(O)c1ccncc1 | -25 | -26
CN=c1cncn[nH]1: CNc1cncnn1 | -30 | -32